Bond dissociation enthalpies of NCC(=O)C(=O)[N+](=O)[O-] (computed, isolated molecules, 298.15 K, some bonds left out, ±2 kJ/mol):

| bond | radicals formed | bond dissociation enthalpy (kJ/mol) |
| --- | --- | --- |
| C-N | NCC(=O)[C]=O + O=[N+][O-] | 190.5 |
| C-H | N[CH]C(=O)C(=O)[N+](=O)[O-] + [H] (hydrogen atom) | 294.2 |
| C-C | [CH2]N + O=[C]C(=O)[N+](=O)[O-] | 306.1 |
| C-N | [NH2] (amino radical) + [CH2]C(=O)C(=O)[N+](=O)[O-] | 335.0 |
| N-H | [NH]CC(=O)C(=O)[N+](=O)[O-] + [H] (hydrogen atom) | 427.3 |